Deprotonation enthalpies (calculated, gas phase, 298.15 K, ±0.02 eV)

**C=CCN(C(=O)O)c1cccs1**

ion formed,atom,deprotonation enthalpy (eV)
C=CCN(C(=O)[O-])c1cccs1,O,14.344

**C=CCNC(=O)O**

ion formed,atom,deprotonation enthalpy (eV)
C=CCNC(=O)[O-],O,14.959
C=CC[N-]C(=O)O,N,15.430

**C=CN(C(=O)O)C(C)(C)C**

ion formed,atom,deprotonation enthalpy (eV)
C=CN(C(=O)[O-])C(C)(C)C,O,14.735

**C=CN(C(=O)O)c1ccc(OC)cc1**

ion formed,atom,deprotonation enthalpy (eV)
C=CN(C(=O)[O-])c1ccc(OC)cc1,O,14.548

**C=CN(C(N)=O)C(=O)O**

ion formed,atom,deprotonation enthalpy (eV)
C=CN(C(N)=O)C(=O)[O-],O,14.084
C=CN(C([NH-])=O)C(=O)O,N,14.437

**C=CN(CCl)C(=O)O**

ion formed,atom,deprotonation enthalpy (eV)
C=CN(CCl)C(=O)[O-],O,14.216

**C=CN(N)C(=O)O**

ion formed,atom,deprotonation enthalpy (eV)
C=CN(N)C(=O)[O-],O,14.485

**C=CNC(=O)O**

ion formed,atom,deprotonation enthalpy (eV)
C=CNC(=O)[O-],O,14.687
C=C[N-]C(=O)O,N,15.122